Calculated bond strengths (gas phase, 298.15 K, ±0.5 kcal/mol)

CC(=O)Oc1ccc(C2CC2)cc1C(C)C

bond	radicals formed	bond dissociation enthalpy (kcal/mol)
C-O	C[C]=O + CC(C)c1cc(C2CC2)ccc1[O]	72.7
C-C	C[CH]c1cc(C2CC2)ccc1OC(C)=O + [CH3]	77.2
C-H	C[C](C)c1cc(C2CC2)ccc1OC(C)=O + [H]	89.5
C-C	[CH3] + CC(C)c1cc(C2CC2)ccc1O[C]=O	94.0
C-H	CC(=O)Oc1ccc([C]2CC2)cc1C(C)C + [H]	97.8
C-H	[CH2]C(=O)Oc1ccc(C2CC2)cc1C(C)C + [H]	98.5
C-O	CC([O])=O + CC(C)c1[c]ccc(C2CC2)c1	100.2
C-H	[CH2]C(C)c1cc(C2CC2)ccc1OC(C)=O + [H]	101.5
C-C	CC(=O)Oc1[c]cc(C2CC2)cc1 + C[CH]C	102.5
C-H	CC(=O)Oc1ccc(C2[CH]C2)cc1C(C)C + [H]	108.1
C-H	CC(=O)Oc1ccc(C2CC2)[c]c1C(C)C + [H]	111.4
C-H	CC(=O)Oc1c[c]c(C2CC2)cc1C(C)C + [H]	112.6
C-C	CC(=O)Oc1cc[c]cc1C(C)C + [CH]1CC1	112.9
C-H	CC(=O)Oc1[c]cc(C2CC2)cc1C(C)C + [H]	114.2

C=CCC(=N)CCC

bond	radicals formed	bond dissociation enthalpy (kcal/mol)
C-C	[CH2]C=C + CCC[C]=N	72.9
C-C	[CH2]C(=N)CC=C + [CH2]C	79.6
C-H	C=C[CH]C(=N)CCC + [H]	81.0
C-C	C=CC[C]=N + [CH2]CC	88.6
C-H	C=CCC(=N)[CH]CC + [H]	89.1
C-C	[CH2]CC(=N)CC=C + [CH3]	89.7
N-H	C=CCC(=[N])CCC + [H]	89.8
C-C	[CH]=C + [CH2]C(=N)CCC	91.4
C-H	C=CCC(=N)C[CH]C + [H]	98.1
C-H	[CH2]CCC(=N)CC=C + [H]	101.3
C-H	C=[C]CC(=N)CCC + [H]	108.2
C-H	[CH]=CCC(=N)CCC + [H]	111.5

CN(C)C=NCO

bond	radicals formed	bond dissociation enthalpy (kcal/mol)
C-N	[CH3] + C[N]C=NCO	80.9
C-N	CN(C)C=[N] + [CH2]O	81.0
C-H	CN(C)C=N[CH]O + [H]	82.9
C-O	[CH2]N=CN(C)C + [OH]	86.1
C-H	[CH2]N(C)C=NCO + [H]	91.9
C-N	C[N]C + [CH]=NCO	92.6
C-H	CN(C)[C]=NCO + [H]	100.0
O-H	CN(C)C=NC[O] + [H]	103.8